Molecules relaxed and distorted: calculated positions (Å); atoms in the order of the SMILES, hydrogens last

# C=C[C@H](OC(=O)CC#N)[N+](=O)[O-]

1.32 eV higher:
atom,x (Å),y (Å),z (Å)
C1,-0.02,-2.05,-1.61
C2,0.98,-1.70,-0.84
C3,0.98,-0.66,0.18
O4,-0.26,0.07,0.15
C5,-0.46,0.89,1.15
O6,0.19,0.91,2.15
C7,-1.70,1.76,0.86
C8,-2.78,1.15,0.02
N9,-3.46,0.54,-0.59
N10,2.12,0.39,-0.02
O11,3.33,-0.13,0.14
O12,1.90,1.44,-0.36
H13,0.13,-2.82,-2.25
H14,-0.86,-1.44,-1.59
H15,1.94,-2.19,-0.82
H16,1.22,-1.02,1.24
H17,-2.07,2.10,1.87
H18,-1.39,2.61,0.42

Relaxed:
atom,x (Å),y (Å),z (Å)
C1,0.03,-1.99,-1.60
C2,1.05,-1.70,-0.81
C3,1.00,-0.61,0.22
O4,-0.19,0.10,0.12
C5,-0.47,0.91,1.16
O6,0.18,0.99,2.16
C7,-1.69,1.76,0.87
C8,-2.68,1.08,0.04
N9,-3.47,0.54,-0.61
N10,2.17,0.34,-0.02
O11,3.27,-0.15,0.14
O12,1.93,1.49,-0.36
H13,0.11,-2.80,-2.32
H14,-0.91,-1.45,-1.56
H15,1.98,-2.24,-0.85
H16,1.17,-0.97,1.23
H17,-2.13,2.06,1.82
H18,-1.34,2.65,0.36

# N[C@@H]1C=C[C@H](Oc2ccccc2)C=C1

2.52 eV higher:
atom,x (Å),y (Å),z (Å)
N1,4.42,0.58,-0.06
C2,3.40,-0.40,0.22
C3,2.80,-0.97,-1.00
C4,1.46,-1.21,-1.28
C5,0.48,-0.73,-0.12
O6,-0.58,0.00,-0.88
C7,-1.75,0.19,-0.36
C8,-2.63,0.94,-1.13
C9,-3.89,1.14,-0.73
C10,-4.34,0.65,0.47
C11,-3.51,-0.07,1.31
C12,-2.14,-0.35,0.84
C13,1.03,0.09,0.94
C14,2.27,0.19,1.18
H15,3.95,1.43,-0.67
H16,5.10,0.29,-0.60
H17,3.93,-1.09,0.72
H18,3.51,-1.31,-1.73
H19,1.07,-1.60,-2.06
H20,-0.05,-1.63,0.22
H21,-2.27,1.39,-2.10
H22,-4.55,1.75,-1.38
H23,-5.41,0.82,0.90
H24,-3.76,-0.55,2.28
H25,-1.49,-1.00,1.48
H26,0.33,0.50,1.65
H27,2.63,0.80,1.93

Relaxed:
atom,x (Å),y (Å),z (Å)
N1,4.35,0.70,-0.09
C2,3.39,-0.36,0.23
C3,2.79,-1.02,-0.98
C4,1.49,-1.17,-1.18
C5,0.45,-0.74,-0.18
O6,-0.51,0.02,-0.91
C7,-1.75,0.19,-0.37
C8,-2.64,0.95,-1.14
C9,-3.93,1.17,-0.70
C10,-4.36,0.64,0.51
C11,-3.48,-0.11,1.28
C12,-2.18,-0.34,0.84
C13,1.03,0.06,0.95
C14,2.34,0.22,1.13
H15,3.90,1.39,-0.68
H16,5.12,0.32,-0.63
H17,3.95,-1.11,0.80
H18,3.49,-1.37,-1.73
H19,1.11,-1.63,-2.08
H20,-0.05,-1.64,0.20
H21,-2.28,1.35,-2.08
H22,-4.60,1.76,-1.31
H23,-5.37,0.82,0.86
H24,-3.80,-0.52,2.22
H25,-1.51,-0.93,1.47
H26,0.33,0.52,1.62
H27,2.71,0.81,1.95

# O=[N+]([O-])c1ccc(CBc2ccc(Cl)cc2)cc1

Relaxed:
atom,x (Å),y (Å),z (Å)
O1,4.92,-2.85,0.75
N2,3.86,-2.72,1.33
O3,3.69,-2.97,2.52
C4,2.71,-2.24,0.56
C5,2.87,-1.96,-0.79
C6,1.78,-1.51,-1.51
C7,0.53,-1.35,-0.90
C8,-0.65,-0.81,-1.68
B9,-0.54,0.75,-1.48
C10,-1.41,1.56,-0.50
C11,-1.14,2.92,-0.30
C12,-1.90,3.70,0.56
C13,-2.95,3.11,1.25
Cl14,-3.90,4.06,2.33
C15,-3.26,1.76,1.08
C16,-2.49,1.00,0.21
C17,0.41,-1.62,0.47
C18,1.49,-2.07,1.21
H19,3.84,-2.10,-1.25
H20,1.89,-1.29,-2.56
H21,-1.57,-1.25,-1.30
H22,-0.53,-1.08,-2.73
H23,0.32,1.32,-2.07
H24,-0.32,3.38,-0.84
H25,-1.68,4.75,0.71
H26,-4.08,1.33,1.63
H27,-2.74,-0.04,0.08
H28,-0.55,-1.48,0.96
H29,1.41,-2.29,2.26

0.37 eV higher:
atom,x (Å),y (Å),z (Å)
O1,4.92,-2.85,0.75
N2,3.86,-2.72,1.33
O3,3.69,-2.97,2.52
C4,2.71,-2.24,0.56
C5,2.87,-1.96,-0.79
C6,1.78,-1.51,-1.51
C7,0.53,-1.35,-0.90
C8,-0.65,-0.81,-1.68
B9,-0.54,0.75,-1.48
C10,-1.41,1.56,-0.50
C11,-1.14,2.92,-0.30
C12,-1.90,3.70,0.56
C13,-2.95,3.11,1.25
Cl14,-3.90,4.06,2.33
C15,-3.26,1.76,1.08
C16,-2.49,1.00,0.21
C17,0.41,-1.62,0.47
C18,1.49,-2.07,1.21
H19,3.84,-2.10,-1.25
H20,1.89,-1.29,-2.56
H21,-1.57,-1.25,-1.30
H22,-0.55,-1.05,-2.60
H23,0.32,1.32,-2.07
H24,-0.32,3.38,-0.84
H25,-1.68,4.75,0.71
H26,-4.08,1.33,1.63
H27,-2.74,-0.04,0.08
H28,-0.55,-1.48,0.96
H29,1.41,-2.29,2.26

# CC(=O)O/N=C/[S@](C)=O

Relaxed:
atom,x (Å),y (Å),z (Å)
C1,2.38,1.33,-2.04
C2,1.57,0.25,-1.38
O3,1.50,-0.89,-1.71
O4,0.88,0.81,-0.33
N5,0.04,-0.13,0.31
C6,-0.55,0.42,1.28
S7,-1.64,-0.52,2.35
C8,-2.08,-1.78,1.15
O9,-2.83,0.34,2.56
H10,3.08,0.87,-2.73
H11,2.91,1.91,-1.29
H12,1.71,2.00,-2.57
H13,-0.43,1.47,1.57
H14,-2.57,-1.31,0.31
H15,-1.18,-2.31,0.84
H16,-2.77,-2.45,1.67

0.64 eV higher:
atom,x (Å),y (Å),z (Å)
C1,2.38,1.33,-2.04
C2,1.57,0.25,-1.38
O3,1.50,-0.89,-1.71
O4,0.88,0.81,-0.33
N5,0.04,-0.13,0.31
C6,-0.54,0.55,1.32
S7,-1.64,-0.52,2.35
C8,-2.08,-1.78,1.15
O9,-2.83,0.34,2.56
H10,3.08,0.87,-2.73
H11,2.91,1.91,-1.29
H12,1.71,2.00,-2.57
H13,-0.43,1.47,1.57
H14,-2.57,-1.31,0.31
H15,-1.18,-2.31,0.84
H16,-2.77,-2.45,1.67